Calculated conformers (isolated molecules, atoms numbered as in the SMILES, hydrogens last, ±0.1 kcal/mol)

**CN(C)/C=C/C=C\C=C/c1ccc(N)cc1**

conformer  shape                                                                                           ΔE (kcal/mol)
1          C1-N2-C4-C5 9°; C4-C5-C6-C7 -178°; C6-C7-C8-C9 -173°; C8-C9-C10-C11 -146°; C12-C13-N14-H31 28°  0.00
2          C1-N2-C4-C5 6°; C4-C5-C6-C7 -173°; C6-C7-C8-C9 43°; C8-C9-C10-C11 25°; C12-C13-N14-H31 -27°     1.23
3          C1-N2-C4-C5 -9°; C4-C5-C6-C7 -172°; C6-C7-C8-C9 45°; C8-C9-C10-C11 -156°; C12-C13-N14-H31 27°   1.36

**CN(C)/C=C/C=C\C=C\c1ccc(N)cc1**

conformer  shape                                                                                             ΔE (kcal/mol)
1          C1-N2-C4-C5 -8°; C4-C5-C6-C7 -179°; C6-C7-C8-C9 -180°; C8-C9-C10-C11 4°; C12-C13-N14-H31 -157°    0.00
2          C1-N2-C4-C5 147°; C4-C5-C6-C7 -36°; C6-C7-C8-C9 172°; C8-C9-C10-C11 177°; C12-C13-N14-H31 26°     2.84
3          C1-N2-C4-C5 -147°; C4-C5-C6-C7 37°; C6-C7-C8-C9 -172°; C8-C9-C10-C11 -179°; C12-C13-N14-H31 -27°  2.85
4          C1-N2-C4-C5 -150°; C4-C5-C6-C7 -177°; C6-C7-C8-C9 36°; C8-C9-C10-C11 13°; C12-C13-N14-H31 -28°    3.21